**Hydrogenation of the C#C bond to C=C with [H][H] by substituent (calculated, isolated molecules, 298.15 K, ±2 kJ/mol)**

substituent: molecule | product | reaction enthalpy (kJ/mol)
chloro: CS(=O)(=O)C#CCCl | CS(=O)(=O)C=CCCl | -213
acetamido: CC(=O)NCC#CS(C)(=O)=O | CC(=O)NCC=CS(C)(=O)=O | -210
difluoromethyl: CS(=O)(=O)C#CCC(F)F | CS(=O)(=O)C=CCC(F)F | -202
H: CC#CS(C)(=O)=O | CC=CS(C)(=O)=O | -197
isopropyl: CC(C)CC#CS(C)(=O)=O | CC(C)CC=CS(C)(=O)=O | -196
trimethylsilyl: C[Si](C)(C)CC#CS(C)(=O)=O | C[Si](C)(C)CC=CS(C)(=O)=O | -192